**Computed conformers (isolated molecules, atoms numbered as in the SMILES, hydrogens last, ±0.1 kcal/mol)**

**C=CO[C@@H](/C=C/C1CC1)c1ccc(OC)cc1**

conformer  shape                                                                                     energy above the lowest (kcal/mol)
1          C1-C2-O3-C4 3°; C2-O3-C4-C5 162°; O3-C4-C5-C6 129°; C5-C6-C7-C8 146°; O3-C4-C10-C11 -39°  0.00
2          C1-C2-O3-C4 3°; C2-O3-C4-C5 161°; O3-C4-C5-C6 130°; C5-C6-C7-C8 19°; O3-C4-C10-C11 -39°   1.32
3          C1-C2-O3-C4 3°; C2-O3-C4-C5 165°; O3-C4-C5-C6 -125°; C5-C6-C7-C8 89°; O3-C4-C10-C11 152°  1.43
4          C1-C2-O3-C4 2°; C2-O3-C4-C5 164°; O3-C4-C5-C6 2°; C5-C6-C7-C8 -92°; O3-C4-C10-C11 -44°    1.69
5          C1-C2-O3-C4 -7°; C2-O3-C4-C5 81°; O3-C4-C5-C6 7°; C5-C6-C7-C8 -91°; O3-C4-C10-C11 106°    2.17

**C=CO[C@@H](/C=C/C1CCC1)C(C)C**

conformer  shape                                                                                        energy above the lowest (kcal/mol)
1          C1-C2-O3-C4 -1°; C2-O3-C4-C5 74°; O3-C4-C5-C6 -141°; C5-C6-C7-C8 126°; O3-C4-C11-C12 -67°    0.00
2          C1-C2-O3-C4 -7°; C2-O3-C4-C5 81°; O3-C4-C5-C6 7°; C5-C6-C7-C8 117°; O3-C4-C11-C12 -59°       0.42
3          C1-C2-O3-C4 -174°; C2-O3-C4-C5 77°; O3-C4-C5-C6 5°; C5-C6-C7-C8 -129°; O3-C4-C11-C12 -59°    0.70
4          C1-C2-O3-C4 -177°; C2-O3-C4-C5 69°; O3-C4-C5-C6 -126°; C5-C6-C7-C8 128°; O3-C4-C11-C12 -64°  0.83
5          C1-C2-O3-C4 -6°; C2-O3-C4-C5 80°; O3-C4-C5-C6 11°; C5-C6-C7-C8 53°; O3-C4-C11-C12 174°       2.44

**C=CO[C@@H](/C=C/C1CCC1)COC**

conformer  shape                                                                                       energy above the lowest (kcal/mol)
1          C1-C2-O3-C4 -7°; C2-O3-C4-C5 83°; O3-C4-C5-C6 4°; C5-C6-C7-C8 127°; O3-C4-C11-O12 177°      0.00
2          C1-C2-O3-C4 -1°; C2-O3-C4-C5 77°; O3-C4-C5-C6 -133°; C5-C6-C7-C8 131°; O3-C4-C11-O12 174°   0.32
3          C1-C2-O3-C4 -1°; C2-O3-C4-C5 76°; O3-C4-C5-C6 -138°; C5-C6-C7-C8 -49°; O3-C4-C11-O12 173°   2.21
4          C1-C2-O3-C4 0°; C2-O3-C4-C5 157°; O3-C4-C5-C6 -121°; C5-C6-C7-C8 -131°; O3-C4-C11-O12 -69°  2.44

**C=CO[C@@H](/C=C\C1CCC1)COC**

conformer  shape                                                                                         energy above the lowest (kcal/mol)
1          C1-C2-O3-C4 -176°; C2-O3-C4-C5 68°; O3-C4-C5-C6 -148°; C5-C6-C7-C8 -115°; O3-C4-C11-O12 170°  0.00
2          C1-C2-O3-C4 -179°; C2-O3-C4-C5 155°; O3-C4-C5-C6 -158°; C5-C6-C7-C8 -119°; O3-C4-C11-O12 67°  0.37
3          C1-C2-O3-C4 161°; C2-O3-C4-C5 161°; O3-C4-C5-C6 -151°; C5-C6-C7-C8 -119°; O3-C4-C11-O12 170°  0.57
4          C1-C2-O3-C4 -6°; C2-O3-C4-C5 77°; O3-C4-C5-C6 24°; C5-C6-C7-C8 66°; O3-C4-C11-O12 72°         1.01
5          C1-C2-O3-C4 -169°; C2-O3-C4-C5 65°; O3-C4-C5-C6 33°; C5-C6-C7-C8 -129°; O3-C4-C11-O12 174°    1.19

**C=CO[C@@H](/C=C/C1CCC1)OC**

conformer  shape                                                                                        energy above the lowest (kcal/mol)
1          C1-C2-O3-C4 -174°; C2-O3-C4-C5 -62°; O3-C4-C5-C6 132°; C5-C6-C7-C8 -128°; O3-C4-O11-C12 63°  0.00
2          C1-C2-O3-C4 9°; C2-O3-C4-C5 165°; O3-C4-C5-C6 -7°; C5-C6-C7-C8 -129°; O3-C4-O11-C12 -59°     0.21
3          C1-C2-O3-C4 9°; C2-O3-C4-C5 166°; O3-C4-C5-C6 148°; C5-C6-C7-C8 127°; O3-C4-O11-C12 -49°     0.63
4          C1-C2-O3-C4 173°; C2-O3-C4-C5 -64°; O3-C4-C5-C6 -106°; C5-C6-C7-C8 129°; O3-C4-O11-C12 63°   0.93
5          C1-C2-O3-C4 -15°; C2-O3-C4-C5 89°; O3-C4-C5-C6 -4°; C5-C6-C7-C8 -130°; O3-C4-O11-C12 67°     1.03

**C=CO[C@@H](/C=C\C1CCC1)OC**

conformer  shape                                                                                       energy above the lowest (kcal/mol)
1          C1-C2-O3-C4 178°; C2-O3-C4-C5 -58°; O3-C4-C5-C6 -54°; C5-C6-C7-C8 -145°; O3-C4-O11-C12 62°  0.00
2          C1-C2-O3-C4 -6°; C2-O3-C4-C5 83°; O3-C4-C5-C6 -129°; C5-C6-C7-C8 127°; O3-C4-O11-C12 67°    0.69
3          C1-C2-O3-C4 8°; C2-O3-C4-C5 166°; O3-C4-C5-C6 179°; C5-C6-C7-C8 50°; O3-C4-O11-C12 -62°     1.17
4          C1-C2-O3-C4 -176°; C2-O3-C4-C5 -63°; O3-C4-C5-C6 131°; C5-C6-C7-C8 -93°; O3-C4-O11-C12 61°  1.85
5          C1-C2-O3-C4 -7°; C2-O3-C4-C5 81°; O3-C4-C5-C6 -141°; C5-C6-C7-C8 -174°; O3-C4-O11-C12 68°   1.87